Car of single atoms of O and Si, Si13O13, calculated

Start (Å):
O (-5.45, 0.05, -0.00); Si (-3.79, -0.08, 0.05); O (-2.19, 0.05, 0.06); Si (-0.53, 0.06, 0.01); O (0.96, 0.01, -0.05); Si (2.37, -0.05, 0.02); O (4.13, -0.03, -0.11); Si (5.44, 0.31, 0.02); O (5.35, 1.82, 0.02); Si (3.97, 2.12, -0.09); O (2.61, 2.34, 0.07); Si (1.90, 3.84, -0.03); O (0.60, 4.27, -0.08); Si (-0.98, 4.29, -0.10); O (-2.32, 4.04, -0.02); Si (-2.96, 2.60, 0.08); O (-4.42, 2.13, 0.06); Si (-5.33, 1.61, -0.02); O (-1.65, -1.55, -0.04); Si (-4.60, -1.56, 0.07); O (-3.92, -2.83, -0.07); Si (-2.50, -2.88, 0.02); O (4.80, -1.57, -0.02); Si (1.79, -1.67, 0.06); O (2.53, -2.81, 0.11); Si (3.94, -3.00, -0.03)

Relaxed: Si13O13
Energy released: 1861 kcal/mol, ±2%


Cube of single atoms of C, H and S, C3H10S5

Start (Å):
H (1.19, -0.02, -0.08); H (2.44, 0.00, 0.02); S (2.56, 1.03, 0.10); S (2.53, 2.34, -0.02); H (1.58, 2.55, 0.02); H (0.43, 2.62, 0.09); S (-0.05, 1.76, 0.01); S (-0.07, -0.00, 1.96); H (1.74, 0.03, 2.52); C (2.62, 0.41, 2.62); H (2.60, 1.59, 2.52); H (2.32, 2.63, 2.65); H (1.01, 2.48, 2.61); C (0.02, 2.38, 2.52); H (-0.01, 1.22, 2.64); C (2.58, 0.07, 1.34); H (2.73, 2.56, 1.29); S (0.02, 2.55, 1.27)

Relaxed: CH4S3, C2H4S2 and H2
Energy released: 6772 kJ/mol, ±2%


Wheel of single atoms of Mg and O, Mg11O16

Start (Å):
O (6.61, 0.03, -0.07); Mg (6.02, 2.20, 0.04); O (4.90, 4.08, -0.01); O (3.37, 5.77, -0.05); O (1.20, 6.31, -0.16); Mg (-1.13, 6.37, -0.05); O (-3.30, 5.74, -0.12); O (-4.87, 4.15, -0.08); O (-6.07, 2.08, 0.05); Mg (-6.65, 0.10, -0.01); O (-6.02, -2.27, 0.03); O (-4.91, -4.08, 0.00); Mg (-3.21, -5.65, -0.03); O (-1.12, -6.29, 0.04); Mg (0.98, -6.30, -0.11); Mg (3.26, -5.70, 0.02); Mg (4.80, -4.11, -0.05); O (6.02, -2.31, 0.05); O (-4.33, -0.14, 0.00); Mg (-2.20, -0.11, 0.05); O (-0.03, 0.01, -0.03); O (2.11, -0.01, 0.04); Mg (4.36, -0.15, -0.07); O (0.02, -4.33, 0.03); O (-0.01, -2.20, -0.04); Mg (0.07, 2.16, -0.09); Mg (-0.03, 4.50, 0.11)

Relaxed: Mg11O16
Energy released: 1220 kcal/mol, ±2%

Relaxed positions (Å):
O (6.16, 1.65, 0.16); Mg (5.97, 3.41, 0.14); O (4.93, 5.01, 0.79); O (4.42, 4.55, -0.38); O (1.04, 4.85, -0.30); Mg (-0.23, 6.08, -0.38); O (-1.09, 7.83, -0.47); O (-2.03, 6.85, -0.43); O (-6.01, 0.49, -0.22); Mg (-4.60, -0.71, -0.14); O (-3.72, -2.39, -0.06); O (-6.14, -8.59, 0.17); Mg (-5.01, -7.10, 0.12); O (-3.94, -5.69, 0.08); Mg (-2.94, -4.19, 0.05); Mg (0.61, -4.49, 0.17); Mg (2.31, -2.23, 0.13); O (3.48, -0.78, 0.10); O (-2.75, -1.18, -0.07); Mg (-0.95, -1.87, 0.01); O (0.71, -1.06, 0.02); O (2.93, 1.97, -0.05); Mg (4.55, 0.77, 0.08); O (-1.15, -3.70, 0.87); O (-1.10, -3.77, -0.70); Mg (1.93, 0.37, -0.00); Mg (2.46, 3.75, -0.20)